Bond lengths and angles, computed (gas phase, atoms numbered as in the SMILES, hydrogens last)

O=C(O)CC/C(CC(=O)O)=N/O:

{"bond": "O1=C2", "length_angstrom": 1.203}
{"bond": "C2-O3", "length_angstrom": 1.347}
{"bond": "C2-C4", "length_angstrom": 1.504}
{"bond": "C4-C5", "length_angstrom": 1.517}
{"bond": "C5-C6", "length_angstrom": 1.499}
{"bond": "C6-C7", "length_angstrom": 1.498}
{"bond": "C7-C8", "length_angstrom": 1.508}
{"bond": "C8=O9", "length_angstrom": 1.202}
{"bond": "C8-O10", "length_angstrom": 1.347}
{"bond": "C6=N11", "length_angstrom": 1.275}
{"bond": "N11-O12", "length_angstrom": 1.404}

{"angle": "O1-C2-O3", "value_degrees": 122.5}
{"angle": "O1-C2-C4", "value_degrees": 125.5}
{"angle": "O3-C2-C4", "value_degrees": 112.0}
{"angle": "C2-C4-C5", "value_degrees": 111.8}
{"angle": "C4-C5-C6", "value_degrees": 113.9}
{"angle": "C5-C6-C7", "value_degrees": 118.5}
{"angle": "C5-C6-N11", "value_degrees": 117.7}
{"angle": "C7-C6-N11", "value_degrees": 123.8}
{"angle": "C6-C7-C8", "value_degrees": 111.6}
{"angle": "C7-C8-O9", "value_degrees": 125.9}
{"angle": "C7-C8-O10", "value_degrees": 111.1}
{"angle": "O9-C8-O10", "value_degrees": 123.0}
{"angle": "C6-N11-O12", "value_degrees": 112.0}

O=C(O)CC/C(CC(=O)O)=N\O:

{"bond": "O1=C2", "length_angstrom": 1.205}
{"bond": "C2-O3", "length_angstrom": 1.347}
{"bond": "C2-C4", "length_angstrom": 1.501}
{"bond": "C4-C5", "length_angstrom": 1.525}
{"bond": "C5-C6", "length_angstrom": 1.503}
{"bond": "C6-C7", "length_angstrom": 1.497}
{"bond": "C7-C8", "length_angstrom": 1.505}
{"bond": "C8=O9", "length_angstrom": 1.203}
{"bond": "C8-O10", "length_angstrom": 1.347}
{"bond": "C6=N11", "length_angstrom": 1.279}
{"bond": "N11-O12", "length_angstrom": 1.407}

{"angle": "O1-C2-O3", "value_degrees": 122.3}
{"angle": "O1-C2-C4", "value_degrees": 126.1}
{"angle": "O3-C2-C4", "value_degrees": 111.6}
{"angle": "C2-C4-C5", "value_degrees": 113.1}
{"angle": "C4-C5-C6", "value_degrees": 113.3}
{"angle": "C5-C6-C7", "value_degrees": 120.8}
{"angle": "C5-C6-N11", "value_degrees": 124.3}
{"angle": "C7-C6-N11", "value_degrees": 114.9}
{"angle": "C6-C7-C8", "value_degrees": 112.0}
{"angle": "C7-C8-O9", "value_degrees": 126.1}
{"angle": "C7-C8-O10", "value_degrees": 111.1}
{"angle": "O9-C8-O10", "value_degrees": 122.8}
{"angle": "C6-N11-O12", "value_degrees": 111.4}

C#CC/C=C\CO:

{"bond": "C1#C2", "length_angstrom": 1.205}
{"bond": "C2-C3", "length_angstrom": 1.464}
{"bond": "C3-C4", "length_angstrom": 1.505}
{"bond": "C4=C5", "length_angstrom": 1.335}
{"bond": "C5-C6", "length_angstrom": 1.495}
{"bond": "C6-O7", "length_angstrom": 1.423}

{"angle": "C1-C2-C3", "value_degrees": 178.9}
{"angle": "C2-C3-C4", "value_degrees": 111.6}
{"angle": "C3-C4-C5", "value_degrees": 126.8}
{"angle": "C4-C5-C6", "value_degrees": 127.2}
{"angle": "C5-C6-O7", "value_degrees": 111.2}

CC(C)[C@@H]1C[C@H](Cc2ccccc2)CCC1=O:

{"bond": "C1-C2", "length_angstrom": 1.525}
{"bond": "C2-C3", "length_angstrom": 1.525}
{"bond": "C2-C4", "length_angstrom": 1.532}
{"bond": "C4-C5", "length_angstrom": 1.536}
{"bond": "C5-C6", "length_angstrom": 1.525}
{"bond": "C6-C7", "length_angstrom": 1.532}
{"bond": "C7-C8", "length_angstrom": 1.504}
{"bond": "C8:C9", "length_angstrom": 1.393}
{"bond": "C9:C10", "length_angstrom": 1.392}
{"bond": "C10:C11", "length_angstrom": 1.389}
{"bond": "C11:C12", "length_angstrom": 1.392}
{"bond": "C12:C13", "length_angstrom": 1.389}
{"bond": "C6-C14", "length_angstrom": 1.524}
{"bond": "C14-C15", "length_angstrom": 1.529}
{"bond": "C15-C16", "length_angstrom": 1.513}
{"bond": "C16=O17", "length_angstrom": 1.212}
{"bond": "C16-C4", "length_angstrom": 1.520}
{"bond": "C13:C8", "length_angstrom": 1.396}

{"angle": "C1-C2-C3", "value_degrees": 110.5}
{"angle": "C1-C2-C4", "value_degrees": 111.0}
{"angle": "C3-C2-C4", "value_degrees": 113.0}
{"angle": "C2-C4-C5", "value_degrees": 114.7}
{"angle": "C2-C4-C16", "value_degrees": 112.9}
{"angle": "C5-C4-C16", "value_degrees": 109.4}
{"angle": "C4-C5-C6", "value_degrees": 112.2}
{"angle": "C5-C6-C7", "value_degrees": 111.7}
{"angle": "C5-C6-C14", "value_degrees": 109.8}
{"angle": "C7-C6-C14", "value_degrees": 111.0}
{"angle": "C6-C7-C8", "value_degrees": 112.8}
{"angle": "C7-C8-C9", "value_degrees": 121.4}
{"angle": "C7-C8-C13", "value_degrees": 120.2}
{"angle": "C9-C8-C13", "value_degrees": 118.4}